Proton affinities (calculated, gas phase, 298.15 K, ±0.5 kcal/mol)

CC(=O)CCC(C)F:

{"ion_formed": "CC(=[OH+])CCC(C)F", "atom": "O", "proton_affinity_kcal_per_mol": 205.6}

CC(=O)Oc1cccc(NCC(C)C)c1:

{"ion_formed": "CC(=O)Oc1cccc([NH2+]CC(C)C)c1", "atom": "N", "proton_affinity_kcal_per_mol": 223.6}
{"ion_formed": "CC(=[OH+])Oc1cccc(NCC(C)C)c1", "atom": "O", "proton_affinity_kcal_per_mol": 207.7}
{"ion_formed": "CC(=O)[OH+]c1cccc(NCC(C)C)c1", "atom": "O", "proton_affinity_kcal_per_mol": 188.0}